# Computed proton affinities (isolated molecules, 298.15 K, from a machine-learned potential, ±0.5 kcal/mol)

## N#Cc1cc(C(F)(F)F)nc(Cl)n1

ion formed: atom | proton affinity (kcal/mol)
- N#Cc1cc(C(F)(F)F)[nH+]c(Cl)n1: N | 189.1
- N#Cc1cc(C(F)(F)F)nc(Cl)[nH+]1: N | 188.5
- [NH+]#Cc1cc(C(F)(F)F)nc(Cl)n1: N | 175.3

## CNC1CCOC1S

- C[NH2+]C1CCOC1S: N | 222.7
- CNC1CCOC1[SH2+]: S | 202.2
- CNC1CC[OH+]C1S: O | 199.5

## C=CC(OC)OCC=CC(C)=O

- C=CC(OC)OCC=CC(C)=[OH+]: O | 217.7
- C=CC(OCC=CC(C)=O)[OH+]C: O | 213.4

## CS(=O)(=O)c1cc(C=O)[nH]n1

- CS(=O)(=O)c1cc(C=O)[nH][nH+]1: N | 199.6
- CS(=O)(=[OH+])c1cc(C=O)[nH]n1: O | 193.7
- CS(=O)(=O)c1cc(C=[OH+])[nH]n1: O | 185.0

## CCOC1CCCC(C(=O)c2cc3c([nH]2)CC(NC)C3)C1

- CCOC1CCCC(C(=O)c2cc3c([nH]2)CC([NH2+]C)C3)C1: N | 227.5
- CCOC1CCCC(C(=[OH+])c2cc3c([nH]2)CC(NC)C3)C1: O | 227.3

## 2-(4-chlorophenyl)pyridine, Clc1ccc(-c2ccccn2)cc1

- Clc1ccc(-c2cccc[nH+]2)cc1: N | 225.8

## N#CC[SiH2]C[N+](=O)[O-]

- [NH+]#CC[SiH2]C[N+](=O)[O-]: N | 193.5

## Fc1ccc2ccc(Br)nc2c1

- Fc1ccc2ccc(Br)[nH+]c2c1: N | 219.0